**Acidities (computed, isolated molecules, 298.15 K, ±0.5 kcal/mol)**

O=C(O)c1cc2cccc(C3CC3)c2[nH]1

| ion formed | atom | deprotonation enthalpy (kcal/mol) |
| --- | --- | --- |
| O=C(O)c1cc2cccc(C3CC3)c2[n-]1 | N | 334.1 |
| O=C([O-])c1cc2cccc(C3CC3)c2[nH]1 | O | 334.6 |

CC(=O)C1CCCC(C)N1

| ion formed | atom | deprotonation enthalpy (kcal/mol) |
| --- | --- | --- |
| [CH2-]C(=O)C1CCCC(C)N1 | C | 363.7 |
| CC(=O)[C-]1CCCC(C)N1 | C | 363.9 |
| CC(=O)C1CCCC(C)[N-]1 | N | 377.5 |

O=S(=O)(O)OCC(O)CCl

| ion formed | atom | deprotonation enthalpy (kcal/mol) |
| --- | --- | --- |
| O=S(=O)([O-])OCC(O)CCl | O | 303.5 |

C=C(C=NO)c1ncnc2nnccc12

| ion formed | atom | deprotonation enthalpy (kcal/mol) |
| --- | --- | --- |
| C=C(C=N[O-])c1ncnc2nnccc12 | O | 339.4 |

ClC#Cc1c[nH]nn1

| ion formed | atom | deprotonation enthalpy (kcal/mol) |
| --- | --- | --- |
| ClC#Cc1c[n-]nn1 | N | 331.4 |